# Reaction enthalpies from bond strengths, computed (isolated molecules, 298.15 K, bond dissociation enthalpies in kJ/mol, from a machine-learned potential, ±3 kJ/mol)

Sc1cccc2ccc(-c3ccccc3)cc12 + S (hydrogen sulfide) -> Sc1ccc2cccc(S)c2c1 + c1ccccc1 (benzene): ΔH 36.6 kJ/mol
  broken: C-C in Sc1cccc2ccc(-c3ccccc3)cc12 495.1, S-H in S (hydrogen sulfide) 380.5
  formed: C-S in Sc1ccc2cccc(S)c2c1 368.0, C-H in c1ccccc1 (benzene) 471.0

C#Cc1ccc(C(=O)OO)cc1 + C (methane) -> C#CC (propyne) + O=C(OO)c1ccccc1 (peroxycarboxybenzene): ΔH 21.2 kJ/mol
  broken: C-C in C#Cc1ccc(C(=O)OO)cc1 583.9, C-H in C (methane) 438.0
  formed: C-C in C#CC (propyne) 528.0, C-H in O=C(OO)c1ccccc1 (peroxycarboxybenzene) 472.7